Computed geometry and vibrations (gas phase, Å, at the energy minimum):

**C#CCCO[P@@](=O)(O)OP(=O)(O)O, C4H8O7P2**

Vibrational wavenumbers, cm⁻¹: 14, 36, 70, 92, 115, 157, 173, 199, 251, 284, 293, 308, 329, 340, 388, 422, 426, 460, 490, 525, 532, 572, 616, 640, 650, 665, 768, 816, 851, 913, 928, 958, 1002, 1015, 1030, 1044, 1080, 1134, 1164, 1181, 1256, 1296, 1329, 1340, 1381, 1432, 1472, 1516, 2184, 3056, 3074, 3104, 3138, 3465, 3554, 3586, 3849
Zero-point energy: 377 kJ/mol
Entropy at 298.15 K (vibrations below 60 cm^-1 counted as 60): 497.4 J/(mol K)
Rotational constants (GHz): 1.035, 0.425, 0.363

21
C4H8O7P2
C 0.7456 -1.7533 2.9942
C 1.5827 -1.3509 2.2277
C 2.5782 -0.8652 1.2761
C 1.9538 -0.3627 -0.0088
O 1.1851 0.8163 0.3078
P 0.0060 1.2716 -0.5860
O -0.6250 2.5225 -0.1831
O 0.5559 1.1663 -2.0480
O -1.0648 0.0667 -0.4976
P -2.4287 0.3171 -1.3160
O -2.1222 0.5997 -2.7116
O -3.2733 -0.9735 -1.0916
O -3.1710 1.4083 -0.4772
H 0.0148 -2.1043 3.6793
H 3.1634 -0.0634 1.7261
H 3.2686 -1.6712 1.0226
H 2.7180 -0.0809 -0.7290
H 1.3008 -1.1170 -0.4448
H -0.1871 1.0854 -2.6769
H -3.6526 -1.0399 -0.2109
H -2.5481 2.1284 -0.2524

**C=C(C)CO[P@@](=O)(O)OP(=O)(O)O, C4H10O7P2**

Vibrational wavenumbers, cm⁻¹: 17, 42, 50, 78, 121, 150, 186, 204, 235, 259, 274, 282, 318, 355, 391, 399, 425, 440, 458, 496, 515, 556, 569, 609, 632, 716, 779, 840, 864, 922, 936, 942, 982, 990, 996, 1008, 1059, 1077, 1079, 1112, 1169, 1182, 1289, 1294, 1315, 1336, 1407, 1422, 1460, 1489, 1505, 1515, 1711, 3036, 3072, 3103, 3137, 3144, 3148, 3238, 3558, 3592, 3850
Zero-point energy: 439 kJ/mol
Entropy at 298.15 K (vibrations below 60 cm^-1 counted as 60): 503.9 J/(mol K)
Rotational constants (GHz): 1.198, 0.404, 0.349

23
C4H10O7P2
C 3.3843 -1.6036 -0.1140
C 2.0986 -1.2534 -0.1664
C 1.3747 -0.9559 -1.4434
C 1.2965 -1.1873 1.0934
O 0.7522 0.1512 1.2751
P -0.7676 0.4313 1.1990
O -1.6639 -0.7276 1.2180
O -0.9678 1.5299 2.2853
O -0.9717 1.2233 -0.1930
P -2.4840 1.6546 -0.5215
O -3.0103 2.4722 0.5707
O -2.3955 2.3471 -1.9182
O -3.1993 0.3164 -0.8653
H 3.9726 -1.7088 -1.0146
H 3.8752 -1.7996 0.8292
H 2.0212 -1.1172 -2.3024
H 0.4930 -1.5915 -1.5455
H 1.0286 0.0774 -1.4608
H 0.4632 -1.8895 1.0738
H 1.9137 -1.3757 1.9667
H -1.7575 2.0638 2.0744
H -2.4947 3.3005 -1.8427
H -2.9614 -0.3575 -0.1977

**CC#CCO[P@@](=O)(O)OP(=O)(O)O, C4H8O7P2**

Vibrational wavenumbers, cm⁻¹: 19, 39, 51, 76, 101, 134, 175, 201, 235, 259, 263, 293, 321, 322, 363, 375, 389, 423, 448, 478, 489, 521, 547, 569, 695, 728, 769, 828, 943, 975, 984, 1009, 1029, 1059, 1062, 1067, 1086, 1141, 1168, 1193, 1300, 1308, 1376, 1413, 1423, 1488, 1492, 1508, 2311, 3054, 3078, 3130, 3136, 3138, 3439, 3604, 3852
Zero-point energy: 376 kJ/mol
Entropy at 298.15 K (vibrations below 60 cm^-1 counted as 60): 508.0 J/(mol K)
Rotational constants (GHz): 0.756, 0.615, 0.396

21
C4H8O7P2
C 0.8801 -3.3268 -0.3926
C 0.8860 -2.1432 0.4623
C 0.8762 -1.1620 1.1668
C 0.8700 0.0058 2.0493
O 0.6919 1.2180 1.2982
P -0.7678 1.8179 1.1437
O -1.6365 1.6373 2.2840
O -0.5062 3.2639 0.6521
O -1.3337 1.0385 -0.1593
P -0.7100 1.1206 -1.6204
O -0.0592 2.4118 -1.8490
O -1.8974 0.7998 -2.5871
O 0.1431 -0.1720 -1.7658
H 0.5926 -3.0586 -1.4079
H 1.8674 -3.7819 -0.4234
H 0.1681 -4.0587 -0.0182
H 1.8278 0.1030 2.5525
H 0.0797 -0.0770 2.7945
H -0.2028 3.2757 -0.2829
H -2.2744 1.5976 -2.9683
H 0.5052 -0.5096 -0.9285

**CC(=O)CCO[P@@](=O)(O)OP(=O)(O)O, C4H10O8P2**

Vibrational wavenumbers, cm⁻¹: 32, 43, 62, 70, 113, 117, 139, 159, 186, 194, 253, 286, 299, 300, 317, 383, 412, 417, 441, 470, 476, 480, 516, 546, 558, 608, 648, 721, 775, 793, 895, 922, 943, 964, 992, 998, 1005, 1036, 1059, 1099, 1120, 1140, 1169, 1209, 1248, 1302, 1327, 1391, 1392, 1415, 1438, 1448, 1472, 1486, 1514, 1776, 3043, 3047, 3076, 3096, 3117, 3136, 3170, 3574, 3677, 3850
Zero-point energy: 451 kJ/mol
Entropy at 298.15 K (vibrations below 60 cm^-1 counted as 60): 528.3 J/(mol K)
Rotational constants (GHz): 0.769, 0.443, 0.330

24
C4H10O8P2
C -0.8794 -3.3109 -0.9433
C -0.9483 -1.9104 -0.4119
O -0.5757 -1.6283 0.7080
C -1.5186 -0.8601 -1.3412
C -1.2511 0.5491 -0.8824
O 0.1625 0.7890 -1.0385
P 0.8618 1.9554 -0.2743
O 2.2975 2.0441 -0.5075
O -0.0145 3.1918 -0.7009
O 0.4939 1.7725 1.2539
P 1.4418 1.0379 2.3662
O 0.8476 1.1523 3.6767
O 2.8351 1.7081 2.1783
O 1.6498 -0.3911 1.7576
H -1.8152 -3.5836 -1.4301
H -0.0960 -3.3551 -1.7014
H -0.6488 -4.0060 -0.1430
H -1.1294 -1.0174 -2.3481
H -2.5982 -1.0269 -1.3954
H -1.7900 1.2712 -1.4918
H -1.5253 0.6744 0.1638
H 0.3158 4.0288 -0.3630
H 3.0538 1.8117 1.2325
H 0.8308 -0.8966 1.6355

**CC(=O)NCO[P@@](=O)(O)OP(=O)(O)O, C3H9NO8P2**

Vibrational wavenumbers, cm⁻¹: 57, 68, 87, 89, 106, 115, 129, 166, 183, 185, 250, 282, 287, 307, 324, 340, 408, 422, 429, 449, 476, 502, 530, 552, 587, 604, 645, 652, 743, 856, 888, 925, 947, 987, 996, 1014, 1038, 1060, 1065, 1099, 1136, 1166, 1182, 1297, 1331, 1336, 1358, 1402, 1438, 1482, 1499, 1509, 1570, 1737, 3056, 3107, 3138, 3167, 3173, 3557, 3639, 3813, 3852
Zero-point energy: 423 kJ/mol
Entropy at 298.15 K (vibrations below 60 cm^-1 counted as 60): 522.8 J/(mol K)
Rotational constants (GHz): 0.739, 0.580, 0.398

23
C3H9NO8P2
C 0.3726 0.9982 -2.8319
C 0.3783 -0.1387 -1.8557
O 1.3986 -0.5334 -1.3047
N -0.8348 -0.7128 -1.6158
C -1.0590 -1.6011 -0.5269
O -1.6905 -0.9032 0.5644
P -0.9957 -0.6698 1.9445
O -1.6647 0.2677 2.8261
O -0.8151 -2.1436 2.4775
O 0.5073 -0.2729 1.6058
P 0.9676 1.2157 1.1827
O 0.0167 1.8249 0.2643
O 2.4254 0.9799 0.7044
O 1.2176 1.9553 2.5401
H 1.3125 1.0092 -3.3743
H 0.2847 1.9128 -2.2456
H -0.4597 0.9412 -3.5297
H -1.6413 -0.2651 -2.0154
H -1.7548 -2.3829 -0.8112
H -0.1026 -2.0201 -0.2272
H -0.6506 -2.1725 3.4238
H 2.4018 0.4636 -0.1255
H 0.3858 2.2474 2.9301

**COCO[P@@](=O)(O)OP(=O)(O)O, C2H8O8P2**

Vibrational wavenumbers, cm⁻¹: 40, 56, 71, 107, 140, 183, 198, 236, 238, 262, 297, 326, 350, 355, 401, 434, 450, 488, 516, 559, 575, 659, 703, 740, 829, 940, 962, 1000, 1010, 1019, 1034, 1129, 1144, 1174, 1187, 1203, 1235, 1255, 1301, 1331, 1385, 1454, 1490, 1504, 1519, 1551, 3027, 3038, 3097, 3105, 3164, 3425, 3448, 3854
Zero-point energy: 366 kJ/mol
Entropy at 298.15 K (vibrations below 60 cm^-1 counted as 60): 478.5 J/(mol K)
Rotational constants (GHz): 0.933, 0.707, 0.485

20
C2H8O8P2
C -0.0242 -0.3255 -2.8357
O -0.3678 -0.3356 -1.4576
C -1.1557 0.7795 -1.1014
O -1.3069 0.7551 0.2877
P -0.2290 1.4851 1.2153
O 0.2300 2.7629 0.7215
O -0.9016 1.4325 2.6081
O 0.9664 0.4066 1.2857
P 0.7719 -1.1010 1.7867
O -0.3016 -1.1885 2.7699
O 0.6584 -1.9224 0.4674
O 2.1589 -1.5215 2.3697
H 0.5624 -1.2183 -3.0228
H -0.9212 -0.3453 -3.4566
H 0.5665 0.5600 -3.0749
H -0.6683 1.7028 -1.4238
H -2.1510 0.6862 -1.5352
H -0.9197 0.5101 2.9498
H 0.2037 -1.4370 -0.2547
H 2.8289 -1.6857 1.7009